Conformers, calculated (gas phase, atoms numbered as in the SMILES, hydrogens last, machine-learned potential, ±0.004 eV)

NNc1onnc1CCC(=O)[C@H]1CCCC[C@@H]2CCC[C@H]21:

| conformer | shape | ΔE (eV) |
| --- | --- | --- |
| 1 | H22-N1-N2-C3 80°; N1-N2-C3-O4 -14°; N6-C7-C8-C9 86°; C7-C8-C9-C10 70°; C8-C9-C10-O11 16°; hydrogen bond N2-H···O11 2.02 Å | 0.000 |
| 2 | H22-N1-N2-C3 -146°; N1-N2-C3-O4 14°; N6-C7-C8-C9 -81°; C7-C8-C9-C10 -68°; C8-C9-C10-O11 -16°; hydrogen bond N2-H···O11 2.04 Å | 0.006 |
| 3 | H22-N1-N2-C3 72°; N1-N2-C3-O4 165°; N6-C7-C8-C9 71°; C7-C8-C9-C10 70°; C8-C9-C10-O11 23°; hydrogen bond N1-H···O11 2.10 Å | 0.037 |
| 4 | H22-N1-N2-C3 -149°; N1-N2-C3-O4 -161°; N6-C7-C8-C9 -107°; C7-C8-C9-C10 -171°; C8-C9-C10-O11 -2° | 0.207 |
| 5 | H22-N1-N2-C3 82°; N1-N2-C3-O4 -26°; N6-C7-C8-C9 -58°; C7-C8-C9-C10 175°; C8-C9-C10-O11 22° | 0.244 |

Cc1ccc(C[C@](N)(C#N)CCl)cc1:

| conformer | shape | ΔE (eV) |
| --- | --- | --- |
| 1 | C4-C5-C6-C7 -92°; C5-C6-C7-N8 58°; C6-C7-N8-H22 -62°; C6-C7-C11-Cl12 -180° | 0.000 |
| 2 | C4-C5-C6-C7 -96°; C5-C6-C7-N8 57°; C6-C7-N8-H22 -52°; C6-C7-C11-Cl12 63° | 0.033 |
| 3 | C4-C5-C6-C7 -80°; C5-C6-C7-N8 -174°; C6-C7-N8-H22 180°; C6-C7-C11-Cl12 -178° | 0.034 |
| 4 | C4-C5-C6-C7 -84°; C5-C6-C7-N8 -178°; C6-C7-N8-H22 -54°; C6-C7-C11-Cl12 -64° | 0.062 |
| 5 | C4-C5-C6-C7 -91°; C5-C6-C7-N8 -61°; C6-C7-N8-H22 62°; C6-C7-C11-Cl12 60° | 0.075 |

C[C@H]1[C@H](OC(=O)c2cccc3ccccc23)CO[C@H]1N(C)C:

| conformer | shape | ΔE (eV) |
| --- | --- | --- |
| 1 | C2-C3-O4-C5 175°; C3-O4-C5-O6 0°; O4-C5-C7-C8 -23°; O18-C19-N20-C21 -71° | 0.000 |
| 2 | C2-C3-O4-C5 171°; C3-O4-C5-O6 -3°; O4-C5-C7-C8 -25°; O18-C19-N20-C21 -177° | 0.026 |
| 3 | C2-C3-O4-C5 174°; C3-O4-C5-O6 3°; O4-C5-C7-C8 -150°; O18-C19-N20-C21 54° | 0.041 |
| 4 | C2-C3-O4-C5 80°; C3-O4-C5-O6 2°; O4-C5-C7-C8 -154°; O18-C19-N20-C21 -175° | 0.063 |

C[C@H]1[C@H](OC(=O)c2cccc3ccccc23)CO[C@@H]1N(C)C:

| conformer | shape | ΔE (eV) |
| --- | --- | --- |
| 1 | C2-C3-O4-C5 171°; C3-O4-C5-O6 -1°; O4-C5-C7-C8 -23°; O18-C19-N20-C21 72° | 0.000 |
| 2 | C2-C3-O4-C5 170°; C3-O4-C5-O6 1°; O4-C5-C7-C8 -148°; O18-C19-N20-C21 -56° | 0.005 |
| 3 | C2-C3-O4-C5 171°; C3-O4-C5-O6 -1°; O4-C5-C7-C8 -24°; O18-C19-N20-C21 68° | 0.007 |
| 4 | C2-C3-O4-C5 171°; C3-O4-C5-O6 2°; O4-C5-C7-C8 -151°; O18-C19-N20-C21 -55° | 0.041 |
| 5 | C2-C3-O4-C5 173°; C3-O4-C5-O6 0°; O4-C5-C7-C8 150°; O18-C19-N20-C21 -57° | 0.054 |

C[C@H]1[C@@H](OC(=O)c2cccc3ccccc23)CO[C@H]1N(C)C:

| conformer | shape | ΔE (eV) |
| --- | --- | --- |
| 1 | C2-C3-O4-C5 -97°; C3-O4-C5-O6 -2°; O4-C5-C7-C8 20°; O18-C19-N20-C21 -78° | 0.000 |
| 2 | C2-C3-O4-C5 -166°; C3-O4-C5-O6 2°; O4-C5-C7-C8 31°; O18-C19-N20-C21 -75° | 0.002 |
| 3 | C2-C3-O4-C5 -160°; C3-O4-C5-O6 1°; O4-C5-C7-C8 -133°; O18-C19-N20-C21 -78° | 0.033 |
| 4 | C2-C3-O4-C5 -176°; C3-O4-C5-O6 2°; O4-C5-C7-C8 -150°; O18-C19-N20-C21 -158° | 0.050 |
| 5 | C2-C3-O4-C5 -75°; C3-O4-C5-O6 -4°; O4-C5-C7-C8 -26°; O18-C19-N20-C21 -56° | 0.076 |

C1CC[C@H]2CCNCC[C@H]2NC1:

| conformer | shape | ΔE (eV) |
| --- | --- | --- |
| 1 | differs in other angles | 0.000 |
| 2 | differs in other angles | 0.038 |
| 3 | differs in other angles | 0.054 |
| 4 | differs in other angles | 0.151 |
| 5 | differs in other angles | 0.157 |